Electron affinities of radicals (computed, gas phase, 298.15 K, ±0.02 eV):

radical: anion | electron affinity (eV)
[CH2]S(=O)(=O)C1(Cl)CCC1: [CH2-]S(=O)(=O)C1(Cl)CCC1 | 2.547